**Electron affinities of radicals (computed, isolated molecules, 298.15 K, machine-learned potential, ±0.5 kcal/mol)**

radical                             anion                                electron affinity (kcal/mol)
[CH2]C(=O)OCC(N)(O)[SiH3]           [CH2-]C(=O)OCC(N)(O)[SiH3]           57.4
CC(=O)OCC([NH])(O)[SiH3]            CC(=O)OCC([NH-])(O)[SiH3]            40.9
ClC1=Cc2cccc(C3CC3)c2[N]1           Clc1cc2cccc(C3CC3)c2[n-]1            63.9
[CH2]S(=O)CC1CC1                    [CH2-]S(=O)CC1CC1                    40.5
CS(=O)[CH]C1CC1                     CS(=O)[CH-]C1CC1                     35.3
[CH2]S(=O)(=O)c1cc2cccc(CN)c2[nH]1  [CH2-]S(=O)(=O)c1cc2cccc(CN)c2[nH]1  57.4
CS(=O)(=O)C1=Cc2cccc(CN)c2[N]1      CS(=O)(=O)c1cc2cccc(CN)c2[n-]1       77.7